Relaxed molecules: computed positions (Å); atoms in the order of the SMILES, hydrogens last

atom x y z
C1 0.426 0.563 -1.734
Si2 -0.392 -0.185 -0.237
C3 -1.323 1.109 0.729
C4 -1.532 -1.574 -0.739
C5 0.933 -0.941 0.874
C6 1.954 -0.285 1.449
C7 2.153 1.123 1.272
N8 2.311 2.263 1.128
H9 1.098 1.373 -1.450
H10 1.002 -0.182 -2.283
H11 -0.325 0.972 -2.412
H12 -0.662 1.917 1.042
H13 -2.116 1.541 0.117
H14 -1.782 0.680 1.621
H15 -0.995 -2.348 -1.288
H16 -2.329 -1.201 -1.384
H17 -1.998 -2.040 0.130
H18 0.894 -2.006 1.088
H19 2.684 -0.779 2.078

Bonds of each atom but hydrogen, with their lengths:
C1: Si2 1.863, H9 1.090, H10 1.090, H11 1.091
Si2: C1 1.863, C3 1.864, C4 1.866, C5 1.887
C3: Si2 1.864, H12 1.090, H13 1.091, H14 1.091
C4: Si2 1.866, H15 1.090, H16 1.091, H17 1.091
C5: Si2 1.887, C6 1.343, H18 1.087
C6: C5 1.343, C7 1.433, H19 1.083
C7: C6 1.433, N8 1.160
N8: C7 1.160

Double bond: C5=C6
Triple bond: C7#N8

SMILES: C[Si](C)(C)/C=C\C#N


atom x y z
N1 -0.777 -2.903 1.313
C2 0.566 -3.064 1.413
O3 1.089 -3.868 2.159
C4 1.401 -2.184 0.537
C5 0.903 -1.328 -0.319
C6 0.349 -0.478 -1.151
C7 -0.003 0.908 -0.810
C8 0.221 1.451 0.456
C9 -0.144 2.766 0.696
N10 -0.706 3.567 -0.218
C11 -0.918 3.038 -1.425
C12 -0.589 1.732 -1.766
H13 -1.176 -2.198 0.724
H14 -1.365 -3.449 1.913
H15 2.468 -2.311 0.657
H16 0.141 -0.805 -2.164
H17 0.675 0.859 1.240
H18 0.024 3.206 1.669
H19 -1.372 3.693 -2.157
H20 -0.786 1.366 -2.764

Bonds of each atom but hydrogen, with their lengths:
N1: C2 1.356, H13 1.002, H14 1.002
C2: N1 1.356, O3 1.215, C4 1.496
O3: C2 1.215
C4: C2 1.496, C5 1.309, H15 1.081
C5: C4 1.309, C6 1.312
C6: C5 1.312, C7 1.470, H16 1.085
C7: C6 1.470, C8 1.396, C12 1.392
C8: C7 1.396, C9 1.386, H17 1.082
C9: C8 1.386, N10 1.339, H18 1.081
N10: C9 1.339, C11 1.335
C11: N10 1.335, C12 1.389, H19 1.082
C12: C7 1.392, C11 1.389, H20 1.081

Double bonds: C2=O3, C4=C5, C5=C6
Aromatic bonds: C7:C8, C7:C12, C8:C9, C9:N10, N10:C11, C11:C12

SMILES: NC(=O)C=C=Cc1ccncc1


atom x y z
C1 1.914 -4.180 -0.045
O2 0.545 -3.935 -0.296
C3 0.052 -2.733 0.109
C4 0.803 -1.748 0.741
C5 0.188 -0.550 1.110
C6 -1.158 -0.314 0.866
C7 -1.798 1.003 1.201
C8 -1.840 1.961 -0.006
C9 -0.465 2.332 -0.476
C10 0.196 1.605 -1.461
C11 1.492 1.960 -1.816
N12 2.166 2.972 -1.265
C13 1.526 3.669 -0.321
C14 0.232 3.391 0.102
C15 -1.893 -1.322 0.232
C16 -1.304 -2.516 -0.144
H17 2.128 -4.154 1.025
H18 2.546 -3.454 -0.559
H19 2.116 -5.173 -0.430
H20 1.852 -1.888 0.948
H21 0.784 0.215 1.592
H22 -2.819 0.841 1.549
H23 -1.250 1.484 2.014
H24 -2.390 1.483 -0.819
H25 -2.386 2.863 0.276
H26 -0.286 0.764 -1.942
H27 2.017 1.402 -2.581
H28 2.077 4.491 0.118
H29 -0.227 3.999 0.871
H30 -2.947 -1.168 0.033
H31 -1.872 -3.296 -0.627

Bonds of each atom but hydrogen, with their lengths:
C1: O2 1.413, H17 1.091, H18 1.091, H19 1.084
O2: C1 1.413, C3 1.361
C3: O2 1.361, C4 1.391, C16 1.396
C4: C3 1.391, C5 1.396, H20 1.078
C5: C4 1.396, C6 1.388, H21 1.083
C6: C5 1.388, C7 1.502, C15 1.399
C7: C6 1.502, C8 1.542, H22 1.091, H23 1.092
C8: C7 1.542, C9 1.500, H24 1.092, H25 1.091
C9: C8 1.500, C10 1.391, C14 1.393
C10: C9 1.391, C11 1.390, H26 1.082
C11: C10 1.390, N12 1.335, H27 1.083
N12: C11 1.335, C13 1.337
C13: N12 1.337, C14 1.389, H28 1.083
C14: C9 1.393, C13 1.389, H29 1.082
C15: C6 1.399, C16 1.383, H30 1.084
C16: C3 1.396, C15 1.383, H31 1.079

Aromatic bonds: C3:C4, C3:C16, C4:C5, C5:C6, C6:C15, C9:C10, C9:C14, C10:C11, C11:N12, N12:C13, C13:C14, C15:C16

SMILES: COc1ccc(CCc2ccncc2)cc1


atom x y z
C1 2.313 -2.835 0.566
C2 2.093 -1.468 -0.020
O3 2.545 -0.464 0.486
C4 1.269 -1.413 -1.263
C5 1.295 -0.159 -2.078
C6 0.051 -0.478 -1.305
C7 -0.320 0.326 -0.135
C8 -1.587 0.601 0.176
S9 -1.970 1.516 1.618
C10 -2.536 3.066 0.986
O11 -0.759 1.757 2.345
O12 -3.085 0.875 2.252
H13 1.353 -3.314 0.759
H14 2.883 -2.756 1.486
H15 2.848 -3.459 -0.150
H16 1.124 -2.353 -1.775
H17 1.257 -0.249 -3.152
H18 1.920 0.627 -1.678
H19 -0.779 -0.872 -1.874
H20 0.473 0.706 0.499
H21 -2.442 0.249 -0.386
H22 -1.726 3.548 0.448
H23 -2.825 3.656 1.854
H24 -3.396 2.896 0.344

Bonds of each atom but hydrogen, with their lengths:
C1: C2 1.503, H13 1.090, H14 1.085, H15 1.090
C2: C1 1.503, O3 1.212, C4 1.492
O3: C2 1.212
C4: C2 1.492, C5 1.496, C6 1.536, H16 1.080
C5: C4 1.496, C6 1.499, H17 1.078, H18 1.081
C6: C4 1.536, C5 1.499, C7 1.467, H19 1.081
C7: C6 1.467, C8 1.333, H20 1.084
C8: C7 1.333, S9 1.750, H21 1.082
S9: C8 1.750, C10 1.767, O11 1.433, O12 1.434
C10: S9 1.767, H22 1.085, H23 1.089, H24 1.087
O11: S9 1.433
O12: S9 1.434

Double bonds: C2=O3, C7=C8, S9=O11, S9=O12

SMILES: CC(=O)[C@@H]1C[C@@H]1/C=C/S(C)(=O)=O